Bond lengths and angles (calculated, gas phase, atoms numbered as in the SMILES, hydrogens last):

COc1ccc([C@@H](O)/C=C/C(C)=O)cc1:

bond: length (Å)
C1-O2: 1.415
O2-C3: 1.357
C3:C4: 1.400
C4:C5: 1.380
C5:C6: 1.400
C6-C7: 1.512
C7-O8: 1.418
C7-C9: 1.498
C9=C10: 1.336
C10-C11: 1.479
C11-C12: 1.510
C11=O13: 1.217
C6:C14: 1.386
C14:C15: 1.397
C15:C3: 1.390

angle: value (degrees)
C1-O2-C3: 117.0
O2-C3-C4: 115.6
O2-C3-C15: 124.5
C4-C3-C15: 119.9
C3-C4-C5: 120.1
C4-C5-C6: 120.7
C5-C6-C7: 120.1
C5-C6-C14: 118.7
C7-C6-C14: 121.2
C6-C7-O8: 112.0
C6-C7-C9: 110.7
O8-C7-C9: 108.5
C7-C9-C10: 124.8
C9-C10-C11: 123.5

O=[N+]([O-])[C@@H]1CCC[C@@H]1Cl:

bond: length (Å)
O1=N2: 1.218
N2-O3: 1.222
N2-C4: 1.498
C4-C5: 1.522
C5-C6: 1.548
C6-C7: 1.541
C7-C8: 1.519
C8-Cl9: 1.790
C8-C4: 1.524

angle: value (degrees)
O1-N2-O3: 125.5
O1-N2-C4: 118.9
O3-N2-C4: 115.5
N2-C4-C5: 115.5
N2-C4-C8: 112.0
C5-C4-C8: 105.4
C4-C5-C6: 104.3
C5-C6-C7: 106.0
C6-C7-C8: 104.6
C7-C8-Cl9: 110.4
C7-C8-C4: 101.1
Cl9-C8-C4: 109.9

O=C1NC(=O)[C@@H](CO)N1:

bond: length (Å)
O1=C2: 1.202
C2-N3: 1.405
N3-C4: 1.366
C4=O5: 1.210
C4-C6: 1.522
C6-C7: 1.527
C7-O8: 1.405
C6-N9: 1.447
N9-C2: 1.369

angle: value (degrees)
O1-C2-N3: 125.8
O1-C2-N9: 128.7
N3-C2-N9: 105.6
C2-N3-C4: 112.9
N3-C4-O5: 127.4
N3-C4-C6: 106.3
O5-C4-C6: 126.3
C4-C6-C7: 109.7
C4-C6-N9: 101.8
C7-C6-N9: 114.1
C6-C7-O8: 110.7
C6-N9-C2: 112.8

F/C=C/CC1CC1:

bond: length (Å)
F1-C2: 1.345
C2=C3: 1.324
C3-C4: 1.497
C4-C5: 1.509
C5-C6: 1.500
C6-C7: 1.506
C7-C5: 1.501

angle: value (degrees)
F1-C2-C3: 121.9
C2-C3-C4: 122.3
C3-C4-C5: 112.1
C4-C5-C6: 119.4
C4-C5-C7: 119.0
C6-C5-C7: 60.2
C5-C6-C7: 59.9
C6-C7-C5: 59.8

F/C=C\CC1CC1:

bond: length (Å)
F1-C2: 1.347
C2=C3: 1.325
C3-C4: 1.497
C4-C5: 1.509
C5-C6: 1.499
C6-C7: 1.506
C7-C5: 1.502

angle: value (degrees)
F1-C2-C3: 122.0
C2-C3-C4: 125.5
C3-C4-C5: 111.5
C4-C5-C6: 119.6
C4-C5-C7: 119.1
C6-C5-C7: 60.3
C5-C6-C7: 59.9
C6-C7-C5: 59.8

COC(=O)[C@@H]1NC[C@@H]([C@H](O)OC(=O)[C@H]2CCCO2)C[C@H]1F:

bond: length (Å)
C1-O2: 1.433
O2-C3: 1.346
C3=O4: 1.200
C3-C5: 1.512
C5-N6: 1.459
N6-C7: 1.459
C7-C8: 1.531
C8-C9: 1.512
C9-O10: 1.384
C9-O11: 1.448
O11-C12: 1.342
C12=O13: 1.207
C12-C14: 1.518
C14-C15: 1.530
C15-C16: 1.528
C16-C17: 1.529
C17-O18: 1.436
C8-C19: 1.528
C19-C20: 1.512
C20-F21: 1.390
C20-C5: 1.525
O18-C14: 1.403

angle: value (degrees)
C1-O2-C3: 114.4
O2-C3-O4: 123.9
O2-C3-C5: 110.5
O4-C3-C5: 125.6
C3-C5-N6: 109.5
C3-C5-C20: 111.5
N6-C5-C20: 111.5
C5-N6-C7: 111.9
N6-C7-C8: 112.9
C7-C8-C9: 112.4
C7-C8-C19: 109.7
C9-C8-C19: 110.6
C8-C9-O10: 110.0
C8-C9-O11: 106.4